Conformers (calculated, isolated molecules, atoms numbered as in the SMILES, hydrogens last, ±0.4 kJ/mol)

**CC(=O)OC/C(=N\O)S(C)(=O)=O**

conformer: shape, ΔE (kJ/mol)
1: C1-C2-O4-C5 175°; C2-O4-C5-C6 -72°; O4-C5-C6-N7 150°; C6-N7-O8-H18 -176°; C5-C6-S9-C10 -171°, 0.00
2: C1-C2-O4-C5 -178°; C2-O4-C5-C6 -61°; O4-C5-C6-N7 -55°; C6-N7-O8-H18 -176°; C5-C6-S9-C10 -116°, 4.73
3: C1-C2-O4-C5 179°; C2-O4-C5-C6 178°; O4-C5-C6-N7 -77°; C6-N7-O8-H18 -178°; C5-C6-S9-C10 -176°, 7.89
4: C1-C2-O4-C5 180°; C2-O4-C5-C6 -180°; O4-C5-C6-N7 -180°; C6-N7-O8-H18 180°; C5-C6-S9-C10 180°, 9.69

**CC(=O)OC/C(=N/O)[N+](=O)[O-]**

1: C1-C2-O4-C5 -176°; C2-O4-C5-C6 75°; O4-C5-C6-N7 -136°; C6-N7-O8-H17 -179°; C5-C6-N9-O10 75°, 0.00
2: C1-C2-O4-C5 178°; C2-O4-C5-C6 -91°; O4-C5-C6-N7 -112°; C6-N7-O8-H17 179°; C5-C6-N9-O10 88°, 0.70
3: C1-C2-O4-C5 176°; C2-O4-C5-C6 -81°; O4-C5-C6-N7 4°; C6-N7-O8-H17 -179°; C5-C6-N9-O10 -99°, 6.18